C50 fullerenes with a closed shell (from a machine-learned potential, ±4 kcal/mol), computed

cage         pairs of pentagons that share an edge  roundness (shortest over longest axis)  energy above the lowest C50 cage with a closed shell (kcal/mol)
C50 no. 267  7                                      0.91                                    30.1
C50 no. 173  8                                      0.78                                    63.4
C50 no. 169  8                                      0.75                                    80.3
C50 no. 106  9                                      0.71                                    83.7
C50 no. 167  10                                     0.76                                    98.4
C50 no. 115  10                                     0.70                                    106.3
C50 no. 124  10                                     0.72                                    112.0
C50 no. 90   11                                     0.66                                    135.1
C50 no. 26   12                                     0.61                                    141.7
C50 no. 48   11                                     0.65                                    143.3
C50 no. 14   13                                     0.59                                    171.1
C50 no. 7    13                                     0.57                                    176.4

C54 fullerenes with a closed shell (machine-learned potential, ±4 kcal/mol)

cage,pairs of pentagons that share an edge,roundness (shortest over longest axis),energy above the lowest C54 cage with a closed shell (kcal/mol)
C54 no. 537,5,0.83,13.1
C54 no. 546,6,0.85,33.1
C54 no. 572,6,0.81,41.2
C54 no. 538,6,0.77,43.0
C54 no. 416,7,0.75,59.0
C54 no. 512,7,0.75,69.9
C54 no. 350,8,0.78,71.0
C54 no. 501,8,0.75,74.2
C54 no. 386,8,0.81,77.9
C54 no. 385,8,0.78,80.4
C54 no. 312,8,0.79,80.6
C54 no. 300,8,0.71,84.4
C54 no. 185,8,0.68,93.4
C54 no. 233,9,0.74,94.1
C54 no. 175,8,0.67,98.0
C54 no. 460,8,0.72,98.3
C54 no. 524,8,0.77,98.9
C54 no. 310,8,0.68,99.2
C54 no. 438,9,0.68,101.7
C54 no. 317,9,0.73,109.2
C54 no. 77,10,0.71,118.8
C54 no. 531,9,0.73,122.2
C54 no. 54,10,0.68,122.8
C54 no. 305,9,0.71,129.6
C54 no. 231,9,0.66,129.9
C54 no. 272,10,0.66,136.1
C54 no. 60,10,0.64,136.3
C54 no. 265,11,0.69,140.6
C54 no. 112,11,0.63,152.5
C54 no. 125,12,0.60,160.7

C60 fullerenes with a closed shell (from a machine-learned potential, ±0.17 eV)

| cage | pairs of pentagons that share an edge | roundness (shortest over longest axis) | energy above the lowest C60 cage with a closed shell (eV) |
| --- | --- | --- | --- |
| C60 no. 1619 | 8 | 0.70 | 7.89 |
| C60 no. 623 | 7 | 0.71 | 7.16 |
| C60 no. 1805 | 4 | 0.87 | 3.28 |
| C60 no. 186 | 9 | 0.65 | 8.86 |
| C60 no. 285 | 11 | 0.73 | 9.28 |
| C60 no. 1307 | 8 | 0.77 | 7.81 |
| C60 no. 440 | 8 | 0.70 | 7.58 |
| C60 no. 1402 | 7 | 0.69 | 7.85 |
| C60 no. 236 | 11 | 0.64 | 10.44 |
| C60 no. 1718 | 6 | 0.81 | 5.66 |
| C60 no. 538 | 9 | 0.65 | 8.94 |
| C60 no. 166 | 10 | 0.66 | 9.36 |
| C60 no. 113 | 10 | 0.67 | 9.45 |
| C60 no. 1516 | 6 | 0.76 | 5.92 |
| C60 no. 477 | 10 | 0.66 | 9.44 |
| C60 no. 453 | 9 | 0.64 | 8.68 |
| C60 no. 1263 | 8 | 0.71 | 8.17 |
| C60 no. 1226 | 7 | 0.72 | 6.79 |
| C60 no. 858 | 8 | 0.70 | 7.74 |
| C60 no. 98 | 10 | 0.61 | 10.72 |
| C60 no. 331 | 10 | 0.57 | 9.88 |
| C60 no. 1775 | 5 | 0.79 | 5.16 |
| C60 no. 487 | 10 | 0.65 | 9.52 |
| C60 no. 1200 | 10 | 0.58 | 11.55 |
| C60 no. 284 | 12 | 0.66 | 11.11 |
| C60 no. 1322 | 8 | 0.72 | 8.12 |
| C60 no. 173 | 10 | 0.66 | 9.42 |
| C60 no. 562 | 8 | 0.71 | 7.58 |
| C60 no. 626 | 9 | 0.69 | 9.01 |
| C60 no. 1704 | 6 | 0.80 | 6.10 |

Isomers of C52 with a closed shell (machine-learned potential, ±0.17 eV)

| cage | pairs of pentagons that share an edge | roundness (shortest over longest axis) | energy above the lowest C52 cage with a closed shell (eV) |
| --- | --- | --- | --- |
| C52 no. 277 | 8 | 0.81 | 3.16 |
| C52 no. 413 | 9 | 0.79 | 3.34 |
| C52 no. 182 | 9 | 0.70 | 3.52 |
| C52 no. 134 | 9 | 0.68 | 3.92 |
| C52 no. 232 | 9 | 0.74 | 3.93 |
| C52 no. 226 | 9 | 0.73 | 4.08 |
| C52 no. 233 | 10 | 0.78 | 4.20 |
| C52 no. 275 | 9 | 0.74 | 4.28 |
| C52 no. 70 | 10 | 0.71 | 4.46 |
| C52 no. 142 | 10 | 0.66 | 4.94 |
| C52 no. 56 | 11 | 0.67 | 5.28 |
| C52 no. 305 | 10 | 0.67 | 5.95 |

Isomers of C52 with a closed shell (machine-learned potential, ±4 kcal/mol)

cage	pairs of pentagons that share an edge	roundness (shortest over longest axis)	energy above the lowest C52 cage with a closed shell (kcal/mol)
C52 no. 345	9	0.65	116.5
C52 no. 195	10	0.67	120.7
C52 no. 119	10	0.64	124.2
C52 no. 17	14	0.55	194.5
C52 no. 241	11	0.69	111.7
C52 no. 93	11	0.73	116.2
C52 no. 365	8	0.77	64.7
C52 no. 209	9	0.71	84.8
C52 no. 431	8	0.72	59.3
C52 no. 298	10	0.77	103.0
C52 no. 97	10	0.69	116.4
C52 no. 377	7	0.83	39.2

Isomers of C56 with a closed shell (machine-learned potential, ±17 kJ/mol)

- C56 no. 361: pairs of pentagons that share an edge 7, roundness (shortest over longest axis) 0.73, energy above the lowest C56 cage with a closed shell 330 kJ/mol
- C56 no. 596: pairs of pentagons that share an edge 8, roundness (shortest over longest axis) 0.84, energy above the lowest C56 cage with a closed shell 387 kJ/mol
- C56 no. 343: pairs of pentagons that share an edge 11, roundness (shortest over longest axis) 0.63, energy above the lowest C56 cage with a closed shell 780 kJ/mol
- C56 no. 310: pairs of pentagons that share an edge 10, roundness (shortest over longest axis) 0.61, energy above the lowest C56 cage with a closed shell 719 kJ/mol
- C56 no. 397: pairs of pentagons that share an edge 11, roundness (shortest over longest axis) 0.73, energy above the lowest C56 cage with a closed shell 598 kJ/mol
- C56 no. 849: pairs of pentagons that share an edge 7, roundness (shortest over longest axis) 0.74, energy above the lowest C56 cage with a closed shell 335 kJ/mol
- C56 no. 678: pairs of pentagons that share an edge 8, roundness (shortest over longest axis) 0.68, energy above the lowest C56 cage with a closed shell 476 kJ/mol
- C56 no. 75: pairs of pentagons that share an edge 11, roundness (shortest over longest axis) 0.58, energy above the lowest C56 cage with a closed shell 729 kJ/mol
- C56 no. 502: pairs of pentagons that share an edge 8, roundness (shortest over longest axis) 0.75, energy above the lowest C56 cage with a closed shell 423 kJ/mol
- C56 no. 905: pairs of pentagons that share an edge 6, roundness (shortest over longest axis) 0.85, energy above the lowest C56 cage with a closed shell 205 kJ/mol
- C56 no. 538: pairs of pentagons that share an edge 8, roundness (shortest over longest axis) 0.80, energy above the lowest C56 cage with a closed shell 397 kJ/mol
- C56 no. 200: pairs of pentagons that share an edge 10, roundness (shortest over longest axis) 0.61, energy above the lowest C56 cage with a closed shell 651 kJ/mol